Computed positions (Å), relaxed positions (Å), forces (eV/Å, ±0.009) and work on the way back, half of force times distance (eV), distorted molecules. Atoms in the order of the SMILES, hydrogens last

Cc1ccc(BCN(C)C)cc1

atom,x (Å),y (Å),z (Å),x0 (Å),y0 (Å),z0 (Å),Fx (eV/Å),Fy (eV/Å),Fz (eV/Å),work (eV)
C1,0.09,3.91,2.27,0.13,3.86,2.38,7.34,-2.20,4.08,0.43
C2,0.33,2.69,1.41,0.38,2.73,1.43,1.76,1.43,-0.95,0.06
C3,-0.12,1.39,1.69,-0.13,1.46,1.69,-1.77,-0.30,2.11,0.00
C4,0.06,0.35,0.80,0.07,0.41,0.81,-0.22,2.66,1.18,0.08
C5,0.76,0.64,-0.35,0.81,0.59,-0.38,-0.87,-6.55,-1.85,0.17
B6,1.09,-0.43,-1.45,1.10,-0.54,-1.39,-3.09,-2.81,3.75,0.25
C7,0.55,-2.00,-1.34,0.57,-2.01,-1.38,1.52,0.27,-2.10,0.06
N8,-0.56,-2.42,-0.57,-0.57,-2.36,-0.54,-1.46,1.77,1.60,0.08
C9,-0.79,-3.84,-0.39,-0.75,-3.79,-0.48,6.58,0.56,-6.26,0.43
C10,-1.71,-1.66,-1.02,-1.78,-1.75,-1.09,-2.80,-4.51,-1.35,0.35
C11,1.33,1.75,-0.60,1.34,1.87,-0.61,3.16,9.52,-0.93,0.59
C12,1.11,2.93,0.25,1.12,2.92,0.26,0.04,-1.48,0.02,0.01
H13,-0.83,4.15,2.26,-0.86,4.29,2.21,-6.38,2.60,-0.68,0.29
H14,0.20,3.67,3.48,0.17,3.53,3.41,0.03,0.09,-2.90,0.09
H15,0.90,4.70,2.14,0.86,4.66,2.25,-1.62,-0.91,-0.26,0.04
H16,-0.74,1.20,2.67,-0.70,1.29,2.60,1.40,0.52,-1.98,0.12
H17,-0.39,-0.55,1.03,-0.33,-0.57,1.02,-0.48,-1.85,0.02,0.00
H18,1.88,-0.34,-2.19,1.88,-0.29,-2.26,2.11,0.74,-2.28,0.10
H19,1.43,-2.52,-0.91,1.45,-2.58,-1.02,0.03,0.13,-0.71,0.04
H20,0.45,-2.29,-2.51,0.43,-2.37,-2.41,0.13,-0.08,1.95,0.10
H21,-1.53,-4.14,0.17,-1.60,-4.04,0.15,-3.87,-0.94,3.15,0.06
H22,-0.97,-4.23,-1.53,-0.92,-4.24,-1.47,0.21,0.15,2.25,0.07
H23,0.24,-4.31,-0.06,0.14,-4.25,-0.05,-2.28,0.77,-0.55,0.13
H24,-1.98,-2.10,-2.11,-1.99,-2.10,-2.11,0.47,1.15,1.60,0.00
H25,-1.57,-0.62,-1.09,-1.67,-0.66,-1.11,0.23,1.14,0.19,-0.04
H26,-2.68,-1.97,-0.45,-2.63,-1.99,-0.46,1.75,0.94,-0.58,0.04
H27,1.99,2.03,-1.49,1.93,2.03,-1.51,-1.06,-1.13,1.08,0.02
H28,1.58,3.95,0.02,1.54,3.90,0.05,-0.87,-1.68,0.40,0.07

Sum of the work: 3.64 eV. Energy above the relaxed shape: 3.62 eV

CC(=O)NCNC(=O)CCc1ccccc1

atom,x (Å),y (Å),z (Å),x0 (Å),y0 (Å),z0 (Å),Fx (eV/Å),Fy (eV/Å),Fz (eV/Å),work (eV)
C1,-3.10,0.53,0.66,-3.10,0.53,0.66,-0.01,0.02,0.01,0.00
C2,-2.06,1.52,0.19,-2.06,1.52,0.19,-0.01,-0.03,-0.02,0.00
O3,-1.59,2.37,0.91,-1.59,2.37,0.91,0.01,0.02,0.01,0.00
N4,-1.72,1.44,-1.13,-1.72,1.44,-1.13,0.00,0.04,0.04,0.00
C5,-0.67,2.30,-1.63,-0.67,2.30,-1.63,-0.01,0.00,-0.02,0.00
N6,0.64,1.96,-1.12,0.64,1.96,-1.12,0.03,0.00,0.03,0.00
C7,1.28,0.87,-1.62,1.28,0.87,-1.62,-0.07,-0.13,-0.02,0.00
O8,0.85,0.25,-2.58,0.85,0.25,-2.58,0.02,0.03,0.02,0.00
C9,2.56,0.48,-0.92,2.56,0.48,-0.92,0.07,0.79,0.58,0.00
C10,2.56,-0.96,-0.50,2.55,-1.02,-0.59,-0.65,-2.30,-4.48,0.27
C11,1.42,-1.38,0.33,1.42,-1.38,0.33,-0.29,0.29,1.13,0.00
C12,1.49,-1.08,1.69,1.49,-1.08,1.69,-0.33,-0.11,0.24,0.00
C13,0.43,-1.37,2.54,0.43,-1.37,2.54,0.05,0.00,0.03,0.00
C14,-0.72,-1.97,2.04,-0.72,-1.97,2.04,-0.02,0.00,0.01,0.00
C15,-0.80,-2.27,0.68,-0.80,-2.27,0.68,0.05,0.00,0.02,0.00
C16,0.26,-1.98,-0.16,0.26,-1.98,-0.16,0.11,0.02,-0.17,0.00
H17,-2.86,0.23,1.67,-2.86,0.23,1.67,0.00,0.00,-0.01,0.00
H18,-4.07,1.04,0.67,-4.07,1.04,0.67,0.02,-0.01,0.00,0.00
H19,-3.16,-0.34,0.02,-3.16,-0.34,0.02,-0.01,-0.01,-0.01,0.00
H20,-1.89,0.58,-1.63,-1.89,0.58,-1.63,-0.01,-0.03,-0.02,0.00
H21,-0.66,2.23,-2.71,-0.66,2.23,-2.71,0.00,0.00,-0.01,0.00
H22,-0.90,3.32,-1.32,-0.90,3.32,-1.32,0.00,0.00,0.00,0.00
H23,0.86,2.27,-0.19,0.86,2.27,-0.19,0.00,0.00,-0.01,0.00
H24,3.38,0.71,-1.59,3.38,0.71,-1.59,0.02,-0.13,0.03,0.00
H25,2.70,1.07,-0.01,2.70,1.07,-0.01,-0.02,0.38,-0.07,0.00
H26,2.46,-1.57,-1.52,2.46,-1.57,-1.52,0.24,1.14,1.98,0.00
H27,3.51,-1.28,-0.13,3.51,-1.28,-0.13,0.76,0.00,0.72,0.00
H28,2.39,-0.62,2.09,2.39,-0.62,2.09,-0.01,0.01,-0.02,0.00
H29,0.50,-1.13,3.59,0.50,-1.13,3.59,-0.01,0.00,0.02,0.00
H30,-1.55,-2.20,2.70,-1.55,-2.20,2.70,0.02,0.00,-0.01,0.00
H31,-1.69,-2.75,0.29,-1.69,-2.75,0.29,0.02,0.00,0.00,0.00
H32,0.19,-2.20,-1.22,0.19,-2.20,-1.22,0.01,0.01,0.00,0.00

Sum of the work: 0.27 eV. Energy above the relaxed shape: 0.30 eV

CC[C@H]1CC[C@@H]([C@@H]2CO2)CC1

atom,x (Å),y (Å),z (Å),x0 (Å),y0 (Å),z0 (Å),Fx (eV/Å),Fy (eV/Å),Fz (eV/Å),work (eV)
C1,0.65,0.40,3.36,0.65,0.40,3.36,-1.56,-2.61,-1.74,0.00
C2,1.25,0.24,1.97,1.25,0.24,1.97,-0.02,-0.04,-0.02,0.00
C3,0.71,-0.97,1.20,0.71,-0.97,1.20,0.01,0.03,-0.02,0.00
C4,-0.80,-0.91,0.95,-0.80,-0.91,0.95,0.00,-0.02,0.03,0.00
C5,-1.18,0.18,-0.05,-1.18,0.18,-0.05,-0.03,-0.01,-0.01,0.00
C6,-0.45,-0.03,-1.38,-0.45,-0.03,-1.38,0.00,-0.03,0.00,0.00
C7,-0.82,1.05,-2.36,-0.82,1.05,-2.36,-0.01,0.01,-0.03,0.00
C8,-1.92,0.89,-3.30,-1.92,0.89,-3.30,0.01,0.01,-0.01,0.00
O9,-0.56,0.77,-3.74,-0.56,0.77,-3.74,0.00,-0.01,0.02,0.00
C10,1.06,-0.08,-1.17,1.06,-0.08,-1.17,0.01,0.04,0.03,0.00
C11,1.44,-1.15,-0.14,1.44,-1.15,-0.14,0.02,-0.03,-0.02,0.00
H12,1.09,1.15,3.86,1.13,1.22,3.90,1.64,2.79,1.82,0.17
H13,0.79,-0.51,3.94,0.79,-0.51,3.94,-0.04,-0.07,-0.03,0.00
H14,-0.41,0.61,3.32,-0.41,0.61,3.32,-0.01,-0.06,-0.03,0.00
H15,1.08,1.16,1.40,1.08,1.16,1.40,0.00,-0.02,0.01,0.00
H16,2.33,0.14,2.05,2.33,0.14,2.05,-0.02,0.00,0.00,0.00
H17,0.91,-1.85,1.81,0.91,-1.85,1.81,0.00,0.00,0.00,0.00
H18,-1.12,-1.87,0.55,-1.12,-1.87,0.55,0.00,0.00,0.00,0.00
H19,-1.34,-0.76,1.89,-1.34,-0.76,1.89,0.01,0.00,-0.03,0.00
H20,-0.93,1.17,0.34,-0.93,1.17,0.34,0.00,0.00,0.00,0.00
H21,-2.26,0.17,-0.22,-2.26,0.17,-0.22,0.02,0.00,0.01,0.00
H22,-0.77,-0.98,-1.81,-0.77,-0.98,-1.81,0.00,0.02,0.01,0.00
H23,-0.55,2.06,-2.07,-0.55,2.06,-2.07,0.00,0.01,0.00,0.00
H24,-2.48,-0.04,-3.30,-2.48,-0.04,-3.30,0.00,0.01,-0.01,0.00
H25,-2.45,1.76,-3.68,-2.45,1.76,-3.68,0.00,-0.01,0.01,0.00
H26,1.41,0.90,-0.83,1.41,0.90,-0.83,-0.01,-0.02,-0.01,0.00
H27,1.55,-0.28,-2.12,1.55,-0.28,-2.12,0.01,0.00,-0.01,0.00
H28,2.52,-1.14,0.02,2.52,-1.14,0.02,-0.01,-0.01,0.00,0.00
H29,1.18,-2.13,-0.55,1.18,-2.13,-0.55,0.00,0.02,0.01,0.00

Sum of the work: 0.17 eV. Energy above the relaxed shape: 0.15 eV

O=C(B(O)O)C(=O)c1ccc(C(F)(F)F)cc1

atom,x (Å),y (Å),z (Å),x0 (Å),y0 (Å),z0 (Å),Fx (eV/Å),Fy (eV/Å),Fz (eV/Å),work (eV)
O1,-2.40,1.62,0.06,-2.40,1.62,0.06,0.00,-0.04,-0.05,0.00
C2,-2.41,0.74,-0.77,-2.41,0.74,-0.77,-0.02,-0.08,0.01,0.00
B3,-3.48,0.70,-1.98,-3.48,0.70,-1.98,-0.06,1.38,0.26,0.00
O4,-4.02,1.89,-2.33,-4.02,1.89,-2.33,0.07,0.56,0.20,0.00
O5,-3.87,-0.38,-2.65,-3.82,-0.45,-2.61,1.75,-4.17,0.99,0.21
C6,-1.46,-0.46,-0.60,-1.46,-0.46,-0.60,0.06,0.13,0.05,0.00
O7,-1.86,-1.54,-1.00,-1.86,-1.54,-1.00,-0.15,-0.05,-0.13,0.00
C8,-0.15,-0.32,0.07,-0.15,-0.32,0.07,0.00,0.00,0.00,0.00
C9,0.54,-1.50,0.40,0.54,-1.50,0.40,0.00,-0.02,0.00,0.00
C10,1.79,-1.43,0.99,1.79,-1.43,0.99,0.02,-0.01,0.01,0.00
C11,2.36,-0.19,1.24,2.36,-0.19,1.24,-0.05,0.01,-0.01,0.00
C12,3.74,-0.14,1.84,3.74,-0.14,1.84,0.03,0.03,0.01,0.00
F13,3.86,-1.00,2.86,3.86,-1.00,2.86,-0.01,-0.01,0.01,0.00
F14,4.67,-0.48,0.94,4.67,-0.48,0.94,0.01,0.00,-0.01,0.00
F15,4.05,1.07,2.29,4.05,1.07,2.29,-0.01,-0.01,-0.01,0.00
C16,1.70,0.98,0.90,1.70,0.98,0.90,0.03,-0.01,0.01,0.00
C17,0.44,0.92,0.32,0.44,0.92,0.32,-0.01,-0.04,0.00,0.00
H18,-4.66,1.80,-3.04,-4.66,1.80,-3.04,0.04,-0.04,0.02,0.00
H19,-3.33,-1.19,-2.23,-3.33,-1.19,-2.23,-1.68,2.35,-1.34,0.00
H20,0.07,-2.45,0.20,0.07,-2.45,0.20,0.01,0.01,0.00,0.00
H21,2.31,-2.34,1.26,2.31,-2.34,1.26,-0.01,0.01,-0.01,0.00
H22,2.16,1.94,1.10,2.16,1.94,1.10,-0.01,0.00,0.00,0.00
H23,-0.08,1.83,0.08,-0.08,1.83,0.08,-0.02,0.03,-0.01,0.00

Sum of the work: 0.21 eV. Energy above the relaxed shape: 0.24 eV